**Electron affinities of radicals (calculated, gas phase, 298.15 K, from a machine-learned potential, ±0.5 kcal/mol)**

radical,anion,electron affinity (kcal/mol)
C#Cc1ccc(C[O])cc1,C#Cc1ccc(C[O-])cc1,53.8
[C]#Cc1ccc(N(C)C)cc1,[C-]#Cc1ccc(N(C)C)cc1,63.6
C#Cc1ccc(C([NH])=O)cc1,C#Cc1ccc(C([NH-])=O)cc1,74.1
[C]#Cc1ccc(CO)cc1,[C-]#Cc1ccc(CO)cc1,76.0
[C]#Cc1ccc(C(N)=O)cc1,[C-]#Cc1ccc(C(N)=O)cc1,80.3
[C]#Cc1ccc(C=O)cc1,[C-]#Cc1ccc(C=O)cc1,83.7